Computed conformers (isolated molecules, atoms numbered as in the SMILES, hydrogens last, machine-learned potential, ±0.4 kJ/mol):

NC(=O)OB(O)[C@H]1COCN1C(F)F

conformer	shape	relative energy (kJ/mol)
1	H15-N1-C2-O3 -176°; N1-C2-O4-B5 -178°; C2-O4-B5-O6 -1°; O4-B5-O6-H17 0°; O4-B5-C7-C8 -170°; hydrogen bond O6-H···O3 1.83 Å	0.00
2	H15-N1-C2-O3 178°; N1-C2-O4-B5 180°; C2-O4-B5-O6 0°; O4-B5-O6-H17 1°; O4-B5-C7-C8 -94°; hydrogen bond O6-H···O3 1.84 Å	2.04
3	H15-N1-C2-O3 7°; N1-C2-O4-B5 177°; C2-O4-B5-O6 1°; O4-B5-O6-H17 0°; O4-B5-C7-C8 -86°; hydrogen bond O6-H···O3 1.84 Å	3.48
4	H15-N1-C2-O3 -3°; N1-C2-O4-B5 180°; C2-O4-B5-O6 0°; O4-B5-O6-H17 0°; O4-B5-C7-C8 -64°; hydrogen bond O6-H···O3 1.85 Å	4.58
5	H15-N1-C2-O3 5°; N1-C2-O4-B5 4°; C2-O4-B5-O6 -1°; O4-B5-O6-H17 -180°; O4-B5-C7-C8 59°; hydrogen bond N1-H···O6 1.96 Å; hydrogen bond O6-H···N11 2.16 Å	14.57

NC(=O)OB(O)[C@H]1OCCCS1

conformer	shape	relative energy (kJ/mol)
1	H13-N1-C2-O3 175°; N1-C2-O4-B5 -180°; C2-O4-B5-O6 0°; O4-B5-O6-H15 -1°; O4-B5-C7-O8 -33°; B5 on C7 equatorial; hydrogen bond O6-H···O3 1.85 Å	0.00
2	H13-N1-C2-O3 -8°; N1-C2-O4-B5 155°; C2-O4-B5-O6 162°; O4-B5-O6-H15 177°; O4-B5-C7-O8 179°; B5 on C7 equatorial; hydrogen bond O6-H···O8 2.10 Å	1.70
3	H13-N1-C2-O3 -6°; N1-C2-O4-B5 -178°; C2-O4-B5-O6 -2°; O4-B5-O6-H15 0°; O4-B5-C7-O8 177°; B5 on C7 equatorial; hydrogen bond O6-H···O3 1.85 Å	2.01
4	H13-N1-C2-O3 2°; N1-C2-O4-B5 0°; C2-O4-B5-O6 -1°; O4-B5-O6-H15 -180°; O4-B5-C7-O8 177°; B5 on C7 equatorial; hydrogen bond N1-H···O6 1.96 Å; hydrogen bond O6-H···O8 2.05 Å	13.18
5	H13-N1-C2-O3 -1°; N1-C2-O4-B5 -150°; C2-O4-B5-O6 -155°; O4-B5-O6-H15 -177°; O4-B5-C7-O8 35°; B5 on C7 equatorial	14.61

NC(=O)OB(O)N(N)c1cnns1

conformer	shape	relative energy (kJ/mol)
1	H14-N1-C2-O3 180°; N1-C2-O4-B5 180°; C2-O4-B5-O6 1°; O4-B5-O6-H16 0°; O4-B5-N7-N8 180°; hydrogen bond O6-H···O3 1.86 Å	0.00
2	H14-N1-C2-O3 179°; N1-C2-O4-B5 179°; C2-O4-B5-O6 1°; O4-B5-O6-H16 0°; O4-B5-N7-N8 178°; hydrogen bond O6-H···O3 1.84 Å	1.50
3	H14-N1-C2-O3 178°; N1-C2-O4-B5 -179°; C2-O4-B5-O6 0°; O4-B5-O6-H16 0°; O4-B5-N7-N8 0°; hydrogen bond O6-H···O3 1.84 Å	5.54
4	H14-N1-C2-O3 180°; N1-C2-O4-B5 -180°; C2-O4-B5-O6 0°; O4-B5-O6-H16 0°; O4-B5-N7-N8 0°; hydrogen bond O6-H···O3 1.83 Å	6.30

NC(=O)OB(O)c1ncc(CCO)cn1

conformer	shape	relative energy (kJ/mol)
1	H16-N1-C2-O3 179°; N1-C2-O4-B5 -180°; C2-O4-B5-O6 0°; O4-B5-O6-H18 0°; O4-B5-C7-N8 -178°; hydrogen bond O6-H···O3 1.84 Å	0.00
2	H16-N1-C2-O3 171°; N1-C2-O4-B5 -152°; C2-O4-B5-O6 -146°; O4-B5-O6-H18 -179°; O4-B5-C7-N8 14°; hydrogen bond O6-H···N15 2.30 Å	2.88
3	H16-N1-C2-O3 14°; N1-C2-O4-B5 149°; C2-O4-B5-O6 147°; O4-B5-O6-H18 179°; O4-B5-C7-N8 -12°; hydrogen bond O6-H···N15 2.29 Å	3.81
4	H16-N1-C2-O3 -164°; N1-C2-O4-B5 -17°; C2-O4-B5-O6 -2°; O4-B5-O6-H18 -179°; O4-B5-C7-N8 -1°; hydrogen bond N1-H···O6 1.97 Å; hydrogen bond O6-H···N15 2.13 Å	8.55
5	H16-N1-C2-O3 166°; N1-C2-O4-B5 14°; C2-O4-B5-O6 2°; O4-B5-O6-H18 180°; O4-B5-C7-N8 -179°; hydrogen bond N1-H···O6 1.96 Å; hydrogen bond O6-H···N8 2.14 Å	11.90